# Reaction enthalpies from bond strengths (calculated, isolated molecules, 298.15 K, bond dissociation enthalpies in kcal/mol, ±0.6 kcal/mol)

CC(=O)Oc1ccc(S(C)(=O)=O)cn1 + S -> CC(=O)S + CS(=O)(=O)c1ccc(O)nc1; broken C-O in CC(=O)Oc1ccc(S(C)(=O)=O)cn1 82.9, S-H in S 90.9; formed C-S in CC(=O)S 74.1, O-H in CS(=O)(=O)c1ccc(O)nc1 100.4; ΔH 173.8 - 174.5 = -0.7 kcal/mol

CC(=O)Oc1ccc(S)nc1 + Br -> CC(=O)Br + Oc1ccc(S)nc1; broken C-O in CC(=O)Oc1ccc(S)nc1 73.5, Br-H in Br 87.2; formed C-Br in CC(=O)Br 69.3, O-H in Oc1ccc(S)nc1 84.6; ΔH 160.7 - 153.9 = 6.8 kcal/mol

CC(=O)c1ccc(C(=O)O)cn1 + [H][H] -> O + CC(=O)c1ccc(C=O)cn1; broken O-C in CC(=O)c1ccc(C(=O)O)cn1 110.2, H-H in [H][H] 104.1; formed O-H in O 118.6, C-H in CC(=O)c1ccc(C=O)cn1 91.3; ΔH 214.3 - 209.9 = 4.4 kcal/mol

CC(=O)c1ccc(C(C)(C)C)cn1 + ClCl -> CC(=O)Cl + CC(C)(C)c1ccc(Cl)nc1; broken C-C in CC(=O)c1ccc(C(C)(C)C)cn1 94.4, Cl-Cl in ClCl 57.8; formed C-Cl in CC(=O)Cl 84.2, C-Cl in CC(C)(C)c1ccc(Cl)nc1 93.1; ΔH 152.2 - 177.3 = -25.1 kcal/mol